Conformers (calculated, isolated molecules, atoms numbered as in the SMILES, hydrogens last, ±0.4 kJ/mol)

C[C@@]1(F)C[C@@H]([C@H](O)c2c[nH]cn2)[C@H](O)[C@@H]1S(=O)(=O)c1cscn1:

conformer  shape                                                                                                                                                                  relative energy (kJ/mol)
1          C4-C5-C6-O7 54°; C5-C6-O7-H31 -147°; C5-C6-C8-C9 -34°; C5-C13-O14-H36 -155°; C13-C15-S16-O17 -172°; hydrogen bond O7-H···N12 2.06 Å; hydrogen bond O14-H···O18 1.91 Å  0.00
2          C4-C5-C6-O7 -51°; C5-C6-O7-H31 -162°; C5-C6-C8-C9 -10°; C5-C13-O14-H36 -75°; C13-C15-S16-O17 -63°; hydrogen bond O7-H···N12 2.29 Å                                     2.61
3          C4-C5-C6-O7 52°; C5-C6-O7-H31 -154°; C5-C6-C8-C9 -27°; C5-C13-O14-H36 -151°; C13-C15-S16-O17 -56°; hydrogen bond O7-H···N12 2.12 Å; hydrogen bond O14-H···O17 1.92 Å   3.95
4          C4-C5-C6-O7 -169°; C5-C6-O7-H31 -97°; C5-C6-C8-C9 -89°; C5-C13-O14-H36 -59°; C13-C15-S16-O17 37°; hydrogen bond O7-H···N12 2.16 Å                                      8.20
5          C4-C5-C6-O7 -170°; C5-C6-O7-H31 -23°; C5-C6-C8-C9 125°; C5-C13-O14-H36 180°; C13-C15-S16-O17 24°; hydrogen bond O7-H···O14 2.26 Å; hydrogen bond O14-H···O17 2.01 Å    8.32

C[C@@]1(F)C[C@H]([C@@H](O)c2c[nH]cn2)[C@@H](O)[C@H]1S(=O)(=O)c1cscn1:

conformer  shape                                                                                                                                                               relative energy (kJ/mol)
1          C4-C5-C6-O7 55°; C5-C6-O7-H31 -62°; C5-C6-C8-C9 -133°; C5-C13-O14-H36 -67°; C13-C15-S16-O17 -179°; hydrogen bond O14-H···N12 1.84 Å                                 0.00
2          C4-C5-C6-O7 175°; C5-C6-O7-H31 159°; C5-C6-C8-C9 25°; C5-C13-O14-H36 -44°; C13-C15-S16-O17 54°; hydrogen bond O7-H···N12 2.10 Å; hydrogen bond O14-H···O7 2.02 Å    0.53
3          C4-C5-C6-O7 -61°; C5-C6-O7-H31 128°; C5-C6-C8-C9 56°; C5-C13-O14-H36 158°; C13-C15-S16-O17 63°; hydrogen bond O7-H···N12 2.01 Å; hydrogen bond O14-H···O17 2.07 Å   3.03
4          C4-C5-C6-O7 51°; C5-C6-O7-H31 161°; C5-C6-C8-C9 10°; C5-C13-O14-H36 159°; C13-C15-S16-O17 171°; hydrogen bond O7-H···N12 2.30 Å; hydrogen bond O14-H···O18 1.89 Å   4.22
5          C4-C5-C6-O7 178°; C5-C6-O7-H31 107°; C5-C6-C8-C9 88°; C5-C13-O14-H36 158°; C13-C15-S16-O17 176°; hydrogen bond O7-H···N12 2.19 Å; hydrogen bond O14-H···O18 1.92 Å  11.96

C[C@@]1(F)C[C@H]2CCCC[C@H]2C1:

conformer  shape                                  relative energy (kJ/mol)
1          C4 on C5 equatorial; C11 on C10 axial  0.00
2          differs in other angles                11.18